## Bond lengths and angles, computed (gas phase, atoms numbered as in the SMILES, hydrogens last)

### O=[N+]([O-])CN[C@]1(F)[C@H]([C@H](O)C2CCCCC2)[C@H]1C#CO

bond	length (Å)
O1=N2	1.218
N2-O3	1.217
N2-C4	1.534
C4-N5	1.409
N5-C6	1.401
C6-F7	1.378
C6-C8	1.479
C8-C9	1.521
C9-O10	1.412
C9-C11	1.526
C11-C12	1.529
C12-C13	1.526
C13-C14	1.524
C14-C15	1.525
C15-C16	1.525
C8-C17	1.533
C17-C18	1.437
C18#C19	1.202
C19-O20	1.314
C17-C6	1.502
C16-C11	1.527

angle	value (degrees)
O1-N2-O3	126.0
O1-N2-C4	114.6
O3-N2-C4	119.4
N2-C4-N5	112.2
C4-N5-C6	118.2
N5-C6-F7	113.3
N5-C6-C8	120.8
N5-C6-C17	119.8
F7-C6-C8	116.2
F7-C6-C17	115.7
C8-C6-C17	61.9
C6-C8-C9	122.0
C6-C8-C17	59.8
C9-C8-C17	120.2

### O=[N+]([O-])CN[C@]1(F)[C@H]([C@H](O)C2CCCCC2)[C@@H]1C#CO

bond	length (Å)
O1=N2	1.220
N2-O3	1.216
N2-C4	1.534
C4-N5	1.405
N5-C6	1.390
C6-F7	1.387
C6-C8	1.489
C8-C9	1.508
C9-O10	1.424
C9-C11	1.526
C11-C12	1.528
C12-C13	1.524
C13-C14	1.524
C14-C15	1.524
C15-C16	1.526
C8-C17	1.539
C17-C18	1.441
C18#C19	1.203
C19-O20	1.313
C17-C6	1.495
C16-C11	1.529

angle	value (degrees)
O1-N2-O3	126.0
O1-N2-C4	115.3
O3-N2-C4	118.7
N2-C4-N5	112.8
C4-N5-C6	119.8
N5-C6-F7	113.8
N5-C6-C8	123.1
N5-C6-C17	120.1
F7-C6-C8	114.2
F7-C6-C17	113.9
C8-C6-C17	62.1
C6-C8-C9	122.0
C6-C8-C17	59.1
C9-C8-C17	118.1

### CC(C)(C)/C=C/C(=O)OCc1ccco1

bond	length (Å)
C1-C2	1.524
C2-C3	1.532
C2-C4	1.532
C2-C5	1.501
C5=C6	1.335
C6-C7	1.476
C7=O8	1.207
C7-O9	1.349
O9-C10	1.442
C10-C11	1.479
C11:C12	1.357
C12:C13	1.430
C13:C14	1.355
C14:O15	1.357
O15:C11	1.365

angle	value (degrees)
C1-C2-C3	109.6
C1-C2-C4	109.6
C1-C2-C5	112.5
C3-C2-C4	109.1
C3-C2-C5	107.9
C4-C2-C5	108.1
C2-C5-C6	127.0
C5-C6-C7	120.0
C6-C7-O8	126.1
C6-C7-O9	110.4
O8-C7-O9	123.5
C7-O9-C10	114.8
O9-C10-C11	112.2
C10-C11-C12	133.2

### CC(C)(C)/C=C\C(=O)OCc1ccco1

bond	length (Å)
C1-C2	1.531
C2-C3	1.532
C2-C4	1.532
C2-C5	1.515
C5=C6	1.342
C6-C7	1.476
C7=O8	1.208
C7-O9	1.351
O9-C10	1.442
C10-C11	1.479
C11:C12	1.357
C12:C13	1.430
C13:C14	1.355
C14:O15	1.357
O15:C11	1.365

angle	value (degrees)
C1-C2-C3	108.4
C1-C2-C4	108.4
C1-C2-C5	107.5
C3-C2-C4	110.5
C3-C2-C5	111.0
C4-C2-C5	110.8
C2-C5-C6	132.3
C5-C6-C7	128.4
C6-C7-O8	128.0
C6-C7-O9	109.2
O8-C7-O9	122.8
C7-O9-C10	114.8
O9-C10-C11	112.2
C10-C11-C12	133.2

### C/C(=C(\B(O)O)C(C)(C)C)c1nnns1

bond	length (Å)
C1-C2	1.510
C2=C3	1.346
C3-B4	1.580
B4-O5	1.368
B4-O6	1.359
C3-C7	1.533
C7-C8	1.535
C7-C9	1.534
C7-C10	1.531
C2-C11	1.479
C11:N12	1.313
N12:N13	1.357
N13:N14	1.276
N14:S15	1.681
S15:C11	1.702

angle	value (degrees)
C1-C2-C3	123.7
C1-C2-C11	111.8
C3-C2-C11	124.4
C2-C3-B4	117.2
C2-C3-C7	126.9
B4-C3-C7	115.7
C3-B4-O5	123.3
C3-B4-O6	118.9
O5-B4-O6	117.7
C3-C7-C8	108.6
C3-C7-C9	108.2
C3-C7-C10	114.5
C8-C7-C9	108.6
C8-C7-C10	107.0

### O[C@H](Cl)c1ccncc1

bond	length (Å)
O1-C2	1.381
C2-Cl3	1.820
C2-C4	1.497
C4:C5	1.388
C5:C6	1.390
C6:N7	1.335
N7:C8	1.336
C8:C9	1.388
C9:C4	1.389

angle	value (degrees)
O1-C2-Cl3	110.4
O1-C2-C4	110.0
Cl3-C2-C4	109.0
C2-C4-C5	121.6
C2-C4-C9	120.0
C5-C4-C9	118.5
C4-C5-C6	118.3
C5-C6-N7	124.0
C6-N7-C8	116.9
N7-C8-C9	123.7
C8-C9-C4	118.7